Conformers of CC(=O)C[C@@H]1NC(=O)[C@H]1c1ccc([N+](=O)[O-])cc1, computed (gas phase, atoms numbered as in the SMILES, hydrogens last, machine-learned potential, ±0.4 kJ/mol)

conformer: shape | energy above the lowest (kJ/mol)
1: C1-C2-C4-C5 -176°; C2-C4-C5-N6 -65°; C7-C9-C10-C11 144°; C12-C13-N14-O15 180° | 0.0
2: C1-C2-C4-C5 -174°; C2-C4-C5-N6 -66°; C7-C9-C10-C11 43°; C12-C13-N14-O15 1° | 0.4
3: C1-C2-C4-C5 -175°; C2-C4-C5-N6 -65°; C7-C9-C10-C11 -158°; C12-C13-N14-O15 0° | 0.5
4: C1-C2-C4-C5 -171°; C2-C4-C5-N6 176°; C7-C9-C10-C11 142°; C12-C13-N14-O15 -2° | 2.4